# Enthalpies of homolysis of COCC(c1ccccc1)C1CCC1, calculated (isolated molecules, 298.15 K, ±0.6 kcal/mol)

bond	radicals formed	enthalpy of homolysis (kcal/mol)
C-H	COCC(c1cc[c]cc1)C1CCC1 + [H]	112.7
C-H	COCC(c1c[c]ccc1)C1CCC1 + [H]	112.3
C-H	COCC(c1[c]cccc1)C1CCC1 + [H]	112.1
C-C	COC[CH]C1CCC1 + [c]1ccccc1	102.3
C-H	COCC(c1ccccc1)C1[CH]CC1 + [H]	100.3
C-H	COCC(c1ccccc1)C1C[CH]C1 + [H]	100.0
C-H	COCC([C]1CCC1)c1ccccc1 + [H]	99.1
C-H	[CH2]OCC(c1ccccc1)C1CCC1 + [H]	96.2
C-H	CO[CH]C(c1ccccc1)C1CCC1 + [H]	94.9
C-H	COC[C](c1ccccc1)C1CCC1 + [H]	88.8
C-O	C[O] + [CH2]C(c1ccccc1)C1CCC1	85.6
C-O	[CH3] + [O]CC(c1ccccc1)C1CCC1	83.4
C-C	COC[CH]c1ccccc1 + [CH]1CCC1	79.3
C-C	[CH2]OC + [CH](c1ccccc1)C1CCC1	73.9